**Computed reaction thermochemistry (isolated molecules, 298.15 K, machine-learned potential, ±0.8 kcal/mol)**

reaction: type | ΔH (kcal/mol)
CC(C)c1ncccc1C#N + O (water) → CC(C)c1ncccc1C(N)=O: addition of water to the C≡N bond | -15.5
CC(C)c1ncccc1C#N + O[N+](=O)[O-] (nitric acid) → CC(C)c1nc([N+](=O)[O-])ccc1C#N + O (water): nitration of the aromatic ring with nitric acid | -27.3
CC(C)c1ncccc1C#N + ClCl (chlorine) → CC(CCl)c1ncccc1C#N + Cl (hydrogen chloride): chlorination of a saturated carbon | -28.9
CC(C)c1ncccc1C#N + O[N+](=O)[O-] (nitric acid) → CC(C)c1nccc([N+](=O)[O-])c1C#N + O (water): nitration of the aromatic ring with nitric acid | -21.9